Bond lengths and angles, computed (isolated molecules, atoms numbered as in the SMILES, hydrogens last)

C#CCNC(=O)c1ccccc1

| bond | length (Å) |
| --- | --- |
| C1#C2 | 1.204 |
| C2-C3 | 1.460 |
| C3-N4 | 1.451 |
| N4-C5 | 1.359 |
| C5=O6 | 1.220 |
| C5-C7 | 1.495 |
| C7:C8 | 1.394 |
| C8:C9 | 1.390 |
| C9:C10 | 1.390 |
| C10:C11 | 1.392 |
| C11:C12 | 1.388 |
| C12:C7 | 1.394 |

| angle | value (degrees) |
| --- | --- |
| C1-C2-C3 | 178.8 |
| C2-C3-N4 | 110.1 |
| C3-N4-C5 | 119.0 |
| N4-C5-O6 | 121.4 |
| N4-C5-C7 | 116.3 |
| O6-C5-C7 | 122.2 |
| C5-C7-C8 | 123.0 |
| C5-C7-C12 | 117.3 |
| C8-C7-C12 | 119.7 |
| C7-C8-C9 | 120.1 |
| C8-C9-C10 | 120.0 |
| C9-C10-C11 | 120.0 |
| C10-C11-C12 | 120.1 |
| C11-C12-C7 | 120.2 |

C=C[C@H](Br)NC(=O)c1ccccc1

| bond | length (Å) |
| --- | --- |
| C1=C2 | 1.332 |
| C2-C3 | 1.490 |
| C3-Br4 | 2.004 |
| C3-N5 | 1.410 |
| N5-C6 | 1.379 |
| C6=O7 | 1.214 |
| C6-C8 | 1.492 |
| C8:C9 | 1.394 |
| C9:C10 | 1.388 |
| C10:C11 | 1.392 |
| C11:C12 | 1.390 |
| C12:C13 | 1.390 |
| C13:C8 | 1.395 |

| angle | value (degrees) |
| --- | --- |
| C1-C2-C3 | 124.5 |
| C2-C3-Br4 | 106.9 |
| C2-C3-N5 | 114.4 |
| Br4-C3-N5 | 110.8 |
| C3-N5-C6 | 120.0 |
| N5-C6-O7 | 121.8 |
| N5-C6-C8 | 115.8 |
| O7-C6-C8 | 122.4 |
| C6-C8-C9 | 117.2 |
| C6-C8-C13 | 123.2 |
| C9-C8-C13 | 119.7 |
| C8-C9-C10 | 120.1 |
| C9-C10-C11 | 120.1 |
| C10-C11-C12 | 120.0 |